**Isomers, calculated (isolated molecules, 298.15 K)**

C12H14FN5OS (±0.04 eV)

| isomer | ΔH relative to the lowest isomer listed (eV) |
| --- | --- |
| C[C@](NN)(c1ccccc1)N(O)c1nc(F)cc(S)n1 | 0.000 |
| CC(C)S/C(=N\O)c1ccc(F)c(Cc2nnn[nH]2)c1 | 0.387 |
| O=C(NC#Cc1n[nH]nc1F)[C@]12CCCN[C@H]1CCS2 | 0.409 |

C15H20O (±0.011 eV)

| isomer | ΔH relative to the lowest isomer listed (eV) |
| --- | --- |
| COc1ccc(/C(=C\C(C)C)C2CC2)cc1 | 0.000 |
| COc1ccc(/C(=C/C(C)C)C2CC2)cc1 | 0.009 |

C14H11N3OS (±0.013 eV)

| isomer | ΔH relative to the lowest isomer listed (eV) |
| --- | --- |
| C(=C\c1nccc2ccncc12)/COc1cscn1 | 0.000 |
| C(=C/c1nccc2ccncc12)/COc1cscn1 | 0.053 |

C7H12N2OS (±0.009 eV)

| isomer | ΔH relative to the lowest isomer listed (eV) |
| --- | --- |
| CN(/C=C/[S@](C)=O)CCC#N | 0.000 |
| CN(/C=C\[S@](C)=O)CCC#N | 0.161 |

C9H10O3S (±0.01 eV)

| isomer | ΔH relative to the lowest isomer listed (eV) |
| --- | --- |
| O=C(Cc1cccs1)[C@H](O)[C@H]1CO1 | 0.000 |
| O=C(Cc1cccs1)[C@H](O)[C@@H]1CO1 | 0.053 |

C6H9NOS (±0.018 eV)

| isomer | ΔH relative to the lowest isomer listed (eV) |
| --- | --- |
| C=CN1C[C@H](S)CC1=O | 0.000 |
| C=C/C=C(\N)C(=O)SC | 0.511 |
| C=C[C@H]1CC(=O)N(S)C1 | 0.544 |
| C=C(C)[C@H]1NC(=O)[C@H]1S | 0.690 |
| CS[C@H]1CO[C@@H](C#N)C1 | 0.773 |

C5H8F3NO2 (±0.009 eV)

| isomer | ΔH relative to the lowest isomer listed (eV) |
| --- | --- |
| OCCC/C(=N\O)C(F)(F)F | 0.000 |
| OCCC/C(=N/O)C(F)(F)F | 0.104 |

C12H17NO2 (±0.011 eV)

| isomer | ΔH relative to the lowest isomer listed (eV) |
| --- | --- |
| c1nocc1O[C@H]1CC[C@@H]2CCC[C@H]2C1 | 0.000 |
| c1nocc1O[C@H]1CC[C@H]2CCC[C@@H]2C1 | 0.000 |
| c1nocc1O[C@H]1CC[C@@H]2CCC[C@@H]2C1 | 0.026 |
| c1nocc1O[C@H]1CC[C@H]2CCC[C@H]2C1 | 0.112 |